Relaxed molecules: calculated positions (Å); atoms in no particular order

atom x y z
C1 1.346 -1.440 -0.419
O2 0.093 -1.055 -0.940
H3 2.966 -0.933 2.602
C4 -2.181 1.309 0.779
O5 0.589 -0.691 1.717
H6 0.657 2.014 -1.136
C7 -0.049 0.276 -1.136
H8 -1.716 -0.039 -2.392
N9 0.933 1.057 -0.945
H10 1.366 -2.530 -0.453
C11 -1.451 0.602 -1.550
C12 1.528 -1.004 1.027
H13 3.467 -1.918 1.199
H14 -1.207 1.104 1.221
C15 -2.446 0.391 -0.405
H16 -2.208 2.357 0.473
H17 3.467 -0.164 1.078
C18 2.948 -1.014 1.520
H19 -2.934 1.169 1.553
H20 -2.398 -0.649 -0.084
H21 -1.482 1.638 -1.889
H22 -3.450 0.562 -0.795
H23 2.160 -1.044 -1.025

SMILES: CCCC(=N)OCC(C)=O


atom x y z
H1 2.695 1.539 -0.333
H2 3.129 0.118 -1.446
H3 -0.213 -0.661 -2.876
C4 1.300 -0.037 -0.401
C5 -0.491 -1.304 -2.046
H6 -0.838 -2.261 -2.428
S7 0.952 -1.661 -1.016
C8 -1.547 0.678 2.098
F9 -1.552 0.054 3.284
F10 -1.203 1.949 2.319
H11 -0.891 -1.049 0.938
H12 -1.284 -0.842 -1.465
C13 0.383 0.596 0.549
C14 -0.653 -0.012 1.128
C15 2.439 0.576 -0.754
H16 0.591 1.632 0.787
F17 -2.817 0.683 1.662

SMILES: C=C(/C=C/C(F)(F)F)SC


atom x y z
H1 0.947 -1.626 -0.196
C2 -0.941 0.259 -0.770
C3 -0.104 0.156 0.476
H4 -2.673 -0.031 -1.395
H5 0.926 -1.393 1.557
O6 1.652 1.447 -0.651
H7 -0.715 0.438 1.329
O8 -0.535 0.562 -1.871
O9 -2.213 -0.076 -0.546
H10 -0.531 -1.958 0.722
H11 1.052 1.180 -1.373
C12 1.140 1.043 0.511
O13 1.657 1.308 1.561
C14 0.338 -1.308 0.647

SMILES: CC(C(=O)O)C(=O)O


atom x y z
O1 -0.403 -1.327 1.932
C2 -2.107 -2.937 -0.353
H3 2.304 2.518 -2.070
Si4 1.312 1.433 -0.073
H5 -3.077 -1.180 0.461
H6 1.831 3.724 -0.871
O7 -2.251 -2.333 2.472
H8 0.695 2.819 1.882
C9 2.074 -0.245 -0.328
C10 2.273 2.735 -1.002
H11 -1.535 -4.222 -1.903
C12 -2.084 -1.583 0.278
O13 -1.289 -0.712 -0.445
H14 -0.903 -2.484 -2.017
H15 3.090 -0.267 0.071
N16 -1.517 -1.750 1.696
O17 -2.143 0.962 0.798
C18 1.182 1.855 1.734
C19 -1.478 -3.228 -1.487
H20 3.303 2.781 -0.642
C21 -1.391 0.612 -0.069
C22 -0.439 1.449 -0.829
H23 0.605 1.100 2.269
H24 1.493 -1.014 0.182
H25 2.126 -0.500 -1.387
H26 -0.361 1.094 -1.857
H27 2.174 1.904 2.188
H28 -0.803 2.475 -0.821
H29 -2.682 -3.676 0.187

SMILES: C=C[C@H](OC(=O)C[Si](C)(C)C)[N+](=O)[O-]